## Calculated reaction enthalpies from bond strengths (gas phase, 298.15 K, bond dissociation enthalpies in kcal/mol, ±0.5 kcal/mol)

CCC(O)C(=O)CO + bromine, BrBr -> hydrogen bromide, Br + CC(Br)C(O)C(=O)CO: ΔH -12.0 kcal/mol
  broken: H-C in CCC(O)C(=O)CO 99.6, Br-Br in bromine, BrBr 46.0
  formed: H-Br in hydrogen bromide, Br 87.2, C-Br in CC(Br)C(O)C(=O)CO 70.4

OCCCBr + chloromethane, CCl -> 1-propanol, CCCO + ClCBr: ΔH 5.2 kcal/mol
  broken: C-C in OCCCBr 90.8, C-Cl in chloromethane, CCl 83.6
  formed: C-C in 1-propanol, CCCO 89.7, C-Cl in ClCBr 79.5

NCC#CCC(F)(F)F + hydrogen chloride, Cl -> FC(F)(F)CC#CCCl + ammonia, N: ΔH -0.0 kcal/mol
  broken: C-N in NCC#CCC(F)(F)F 74.1, Cl-H in hydrogen chloride, Cl 103.0
  formed: C-Cl in FC(F)(F)CC#CCCl 69.9, N-H in ammonia, N 107.2